**Computed bond dissociation enthalpies (isolated molecules, 298.15 K, ±0.4 kcal/mol)**

CC(Br)CC[N+](=O)[O-]

bond: radicals formed, bond dissociation enthalpy (kcal/mol)
C-H: [CH2]C(Br)CC[N+](=O)[O-] + [H] (hydrogen atom), 100.1
C-H: CC(Br)[CH]C[N+](=O)[O-] + [H] (hydrogen atom), 98.0
C-H: C[C](Br)CC[N+](=O)[O-] + [H] (hydrogen atom), 97.4
C-H: CC(Br)C[CH][N+](=O)[O-] + [H] (hydrogen atom), 97.0
C-C: C[CH]Br + [CH2]C[N+](=O)[O-], 90.5
C-C: [CH3] (methyl radical) + O=[N+]([O-])CC[CH]Br, 90.3
C-C: [CH2]C(C)Br + [CH2][N+](=O)[O-], 88.8
C-Br: C[CH]CC[N+](=O)[O-] + [Br] (bromine atom), 71.4
C-N: [CH2]CC(C)Br + O=[N+][O-], 62.1

CC(C#N)CCBr

C-C: C[CH]CCBr + [C]#N, 119.8
C-H: [CH2]C(C#N)CCBr + [H] (hydrogen atom), 103.1
C-H: CC(C#N)C[CH]Br + [H] (hydrogen atom), 99.2
C-H: CC(C#N)[CH]CBr + [H] (hydrogen atom), 98.2
C-C: [CH2]C(C)C#N + [CH2]Br, 91.6
C-H: C[C](C#N)CCBr + [H] (hydrogen atom), 91.4
C-C: [CH3] (methyl radical) + N#C[CH]CCBr, 83.6
C-C: C[CH]C#N + [CH2]CBr, 79.5
C-Br: [CH2]CC(C)C#N + [Br] (bromine atom), 71.4